Conformers of C1C[C@@H]2CSC[C@H]3OCO[C@@]23C1 (computed, isolated molecules, atoms numbered as in the SMILES, hydrogens last, from a machine-learned potential, ±0.1 kcal/mol)

conformer: shape; energy above the lowest (kcal/mol)
1: differs in other angles; 0.00
2: differs in other angles; 0.62
3: differs in other angles; 0.68
4: differs in other angles; 2.53